Bond lengths and angles, calculated (isolated molecules, atoms numbered as in the SMILES, hydrogens last)

NCC(=O)c1cc(CCOC(N)=O)c(NN)c2cnc(Cl)cc12

bond	length (Å)
N1-C2	1.465
C2-C3	1.525
C3=O4	1.214
C3-C5	1.492
C5:C6	1.377
C6:C7	1.409
C7-C8	1.507
C8-C9	1.529
C9-O10	1.430
O10-C11	1.357
C11-N12	1.353
C11=O13	1.212
C7:C14	1.382
C14-N15	1.407
N15-N16	1.437
C14:C17	1.425
C17:C18	1.414
C18:N19	1.316
N19:C20	1.341
C20-Cl21	1.730
C20:C22	1.371
C22:C23	1.414
C23:C5	1.424
C23:C17	1.416
N1-H24	1.014
N1-H25	1.012
C2-H26	1.088
C2-H27	1.096
C6-H28	1.083
C8-H29	1.090
C8-H30	1.091
C9-H31	1.088
C9-H32	1.087
N12-H33	1.004
N12-H34	1.015
N15-H35	1.006
N16-H36	1.010
N16-H37	1.017
C18-H38	1.082
C22-H39	1.078

angle	value (degrees)
N1-C2-C3	112.6
C2-C3-O4	119.3
C2-C3-C5	119.9
O4-C3-C5	120.7
C3-C5-C6	116.1
C3-C5-C23	125.2
C6-C5-C23	118.6
C5-C6-C7	123.3
C6-C7-C8	118.3
C6-C7-C14	118.5
C8-C7-C14	122.1
C7-C8-C9	111.1
C8-C9-O10	109.5
C9-O10-C11	116.4

NCC(=O)c1cccc(S(=O)(=O)N[C@@H]2CCC[C@@H](C(N)=O)SC2)c1

bond	length (Å)
N1-C2	1.445
C2-C3	1.523
C3=O4	1.213
C3-C5	1.496
C5:C6	1.395
C6:C7	1.389
C7:C8	1.389
C8:C9	1.392
C9-S10	1.763
S10=O11	1.432
S10=O12	1.427
S10-N13	1.633
N13-C14	1.467
C14-C15	1.529
C15-C16	1.532
C16-C17	1.527
C17-C18	1.532
C18-C19	1.532
C19-N20	1.358
C19=O21	1.216
C18-S22	1.820
S22-C23	1.809
C9:C24	1.388
C24:C5	1.396
C23-C14	1.525
N1-H25	1.012
N1-H26	1.012
C2-H27	1.092
C2-H28	1.093
C6-H29	1.081
C7-H30	1.080
C8-H31	1.081
N13-H32	1.014
C14-H33	1.093
C15-H34	1.091
C15-H35	1.092
C16-H36	1.091
C16-H37	1.091
C17-H38	1.090
C17-H39	1.090
C18-H40	1.092
N20-H41	1.004
N20-H42	1.004
C23-H43	1.091
C23-H44	1.089
C24-H45	1.080

angle	value (degrees)
N1-C2-C3	115.1
C2-C3-O4	120.8
C2-C3-C5	118.6
O4-C3-C5	120.6
C3-C5-C6	118.5
C3-C5-C24	122.0
C6-C5-C24	119.5
C5-C6-C7	120.6
C6-C7-C8	120.1
C7-C8-C9	119.1
C8-C9-S10	119.1
C8-C9-C24	121.4
S10-C9-C24	119.5
C9-S10-O11	106.5